Computed bond lengths and angles (isolated molecules, atoms numbered as in the SMILES, hydrogens last)

COc1ccc([C@H](C=O)/C=C/OC(F)(F)F)cc1

| bond | length (Å) |
| --- | --- |
| C1-O2 | 1.416 |
| O2-C3 | 1.356 |
| C3:C4 | 1.396 |
| C4:C5 | 1.384 |
| C5:C6 | 1.396 |
| C6-C7 | 1.511 |
| C7-C8 | 1.519 |
| C8=O9 | 1.205 |
| C7-C10 | 1.500 |
| C10=C11 | 1.324 |
| C11-O12 | 1.389 |
| O12-C13 | 1.345 |
| C13-F14 | 1.318 |
| C13-F15 | 1.336 |
| C13-F16 | 1.334 |
| C6:C17 | 1.391 |
| C17:C18 | 1.393 |
| C18:C3 | 1.393 |

| angle | value (degrees) |
| --- | --- |
| C1-O2-C3 | 117.1 |
| O2-C3-C4 | 115.8 |
| O2-C3-C18 | 124.5 |
| C4-C3-C18 | 119.8 |
| C3-C4-C5 | 120.0 |
| C4-C5-C6 | 121.0 |
| C5-C6-C7 | 121.3 |
| C5-C6-C17 | 118.4 |
| C7-C6-C17 | 120.3 |
| C6-C7-C8 | 108.9 |
| C6-C7-C10 | 114.9 |
| C8-C7-C10 | 111.2 |
| C7-C8-O9 | 124.7 |
| C7-C10-C11 | 123.3 |

CC[C@H]1CC[C@H]1[Si@@](C)(CF)CS(N)(=O)=O

| bond | length (Å) |
| --- | --- |
| C1-C2 | 1.523 |
| C2-C3 | 1.514 |
| C3-C4 | 1.544 |
| C4-C5 | 1.542 |
| C5-C6 | 1.560 |
| C6-Si7 | 1.868 |
| Si7-C8 | 1.861 |
| Si7-C9 | 1.888 |
| C9-F10 | 1.409 |
| Si7-C11 | 1.904 |
| C11-S12 | 1.750 |
| S12-N13 | 1.649 |
| S12=O14 | 1.430 |
| S12=O15 | 1.433 |
| C6-C3 | 1.558 |

| angle | value (degrees) |
| --- | --- |
| C1-C2-C3 | 111.7 |
| C2-C3-C4 | 119.1 |
| C2-C3-C6 | 121.3 |
| C4-C3-C6 | 88.6 |
| C3-C4-C5 | 88.7 |
| C4-C5-C6 | 88.6 |
| C5-C6-Si7 | 112.6 |
| C5-C6-C3 | 87.6 |
| Si7-C6-C3 | 119.8 |
| C6-Si7-C8 | 115.1 |
| C6-Si7-C9 | 111.6 |
| C6-Si7-C11 | 102.9 |
| C8-Si7-C9 | 109.8 |
| C8-Si7-C11 | 111.4 |

CC[C@H]1CC[C@@H]1[Si@](C)(CF)CS(N)(=O)=O

| bond | length (Å) |
| --- | --- |
| C1-C2 | 1.523 |
| C2-C3 | 1.512 |
| C3-C4 | 1.545 |
| C4-C5 | 1.542 |
| C5-C6 | 1.556 |
| C6-Si7 | 1.857 |
| Si7-C8 | 1.862 |
| Si7-C9 | 1.887 |
| C9-F10 | 1.409 |
| Si7-C11 | 1.902 |
| C11-S12 | 1.751 |
| S12-N13 | 1.649 |
| S12=O14 | 1.433 |
| S12=O15 | 1.431 |
| C6-C3 | 1.559 |

| angle | value (degrees) |
| --- | --- |
| C1-C2-C3 | 112.0 |
| C2-C3-C4 | 118.7 |
| C2-C3-C6 | 118.7 |
| C4-C3-C6 | 88.2 |
| C3-C4-C5 | 88.8 |
| C4-C5-C6 | 88.4 |
| C5-C6-Si7 | 120.0 |
| C5-C6-C3 | 87.8 |
| Si7-C6-C3 | 119.2 |
| C6-Si7-C8 | 112.5 |
| C6-Si7-C9 | 110.2 |
| C6-Si7-C11 | 112.5 |
| C8-Si7-C9 | 109.1 |
| C8-Si7-C11 | 106.3 |

C=CCC=C=CCC(N)=O

| bond | length (Å) |
| --- | --- |
| C1=C2 | 1.333 |
| C2-C3 | 1.505 |
| C3-C4 | 1.506 |
| C4=C5 | 1.309 |
| C5=C6 | 1.308 |
| C6-C7 | 1.511 |
| C7-C8 | 1.521 |
| C8-N9 | 1.362 |
| C8=O10 | 1.215 |

| angle | value (degrees) |
| --- | --- |
| C1-C2-C3 | 125.7 |
| C2-C3-C4 | 113.9 |
| C3-C4-C5 | 122.1 |
| C4-C5-C6 | 175.0 |
| C5-C6-C7 | 122.1 |
| C6-C7-C8 | 110.3 |
| C7-C8-N9 | 114.6 |
| C7-C8-O10 | 122.6 |
| N9-C8-O10 | 122.8 |